## Conformers (computed, gas phase, atoms numbered as in the SMILES, hydrogens last, from a machine-learned potential, ±0.1 kcal/mol)

### O=S(=O)(c1nnno1)c1ncccc1[C@@H](O)c1nnc(S)[nH]1

conformer  shape                                                                                                                                                                      relative energy (kcal/mol)
1          O1-S2-C4-N5 150°; O1-S2-C9-N10 104°; C13-C14-C15-O16 -37°; C14-C15-O16-H27 120°; C14-C15-C17-N18 -110°; hydrogen bond O16-H···N18 2.03 Å; hydrogen bond N22-H···O3 1.97 Å  0.00
2          O1-S2-C4-N5 16°; O1-S2-C9-N10 -117°; C13-C14-C15-O16 -37°; C14-C15-O16-H27 120°; C14-C15-C17-N18 -111°; hydrogen bond O16-H···N18 2.03 Å; hydrogen bond N22-H···O1 1.98 Å  0.97
3          O1-S2-C4-N5 123°; O1-S2-C9-N10 -12°; C13-C14-C15-O16 -35°; C14-C15-O16-H27 116°; C14-C15-C17-N18 -107°; hydrogen bond O16-H···N18 2.03 Å; hydrogen bond N22-H···O3 2.01 Å  2.29
4          O1-S2-C4-N5 -20°; O1-S2-C9-N10 119°; C13-C14-C15-O16 158°; C14-C15-O16-H27 -62°; C14-C15-C17-N18 97°; hydrogen bond N22-H···O1 2.02 Å                                      2.93
5          O1-S2-C4-N5 42°; O1-S2-C9-N10 -151°; C13-C14-C15-O16 109°; C14-C15-O16-H27 63°; C14-C15-C17-N18 24°; hydrogen bond O16-H···O1 1.89 Å                                       3.74

### CC(C)(C)n1cnc(S[C@@H]2O[C@H]([N+](=O)[O-])NC[C@@]2(O)S(C)(=O)=O)n1

conformer  shape                                                                                                                                                                                                                         relative energy (kcal/mol)
1          C1-C2-N5-C6 112°; N7-C8-S9-C10 -141°; C8-S9-C10-O11 44°; O11-C12-N13-O14 105°; C17-C18-O19-H40 -132°; S9 on C10 equatorial; N13 on C12 equatorial; O19 on C18 axial; S20 on C18 equatorial; hydrogen bond O19-H···N24 1.73 Å  0.00
2          C1-C2-N5-C6 126°; N7-C8-S9-C10 -122°; C8-S9-C10-O11 43°; O11-C12-N13-O14 129°; C17-C18-O19-H40 -82°; hydrogen bond N16-H···O22 2.22 Å; hydrogen bond O19-H···N24 1.78 Å                                                       2.08
3          C1-C2-N5-C6 -3°; N7-C8-S9-C10 -158°; C8-S9-C10-O11 62°; O11-C12-N13-O14 -78°; C17-C18-O19-H40 -151°; S9 on C10 equatorial; N13 on C12 equatorial; O19 on C18 axial; S20 on C18 equatorial; hydrogen bond O19-H···N24 1.69 Å   2.69
4          C1-C2-N5-C6 120°; N7-C8-S9-C10 -151°; C8-S9-C10-O11 59°; O11-C12-N13-O14 -79°; C17-C18-O19-H40 -153°; S9 on C10 equatorial; N13 on C12 equatorial; O19 on C18 axial; S20 on C18 equatorial; hydrogen bond O19-H···N24 1.69 Å  2.72
5          C1-C2-N5-C6 7°; N7-C8-S9-C10 31°; C8-S9-C10-O11 -143°; O11-C12-N13-O14 100°; C17-C18-O19-H40 -167°; S9 on C10 equatorial; N13 on C12 equatorial; O19 on C18 axial; S20 on C18 equatorial                                      4.58

### FC(F)c1ccc(S[C@@H]2NCC[C@@H]3SCCC[C@@H]32)c(C(F)(F)F)c1

conformer  shape                                                                                                                                                                                relative energy (kcal/mol)
1          F1-C2-C4-C5 -151°; C6-C7-S8-C9 84°; C7-S8-C9-N10 -76°; C7-C19-C20-F21 59°; S8 on C9 equatorial; S14 on C13 equatorial; C17 on C18 axial; C12 on C13 axial; C9 on C18 equatorial      0.00
2          F1-C2-C4-C5 -152°; C6-C7-S8-C9 -67°; C7-S8-C9-N10 -58°; C7-C19-C20-F21 176°; S8 on C9 equatorial; S14 on C13 equatorial; C17 on C18 axial; C12 on C13 axial; C9 on C18 equatorial    0.35
3          F1-C2-C4-C5 -146°; C6-C7-S8-C9 91°; C7-S8-C9-N10 -75°; C7-C19-C20-F21 -179°; S8 on C9 equatorial; S14 on C13 equatorial; C17 on C18 axial; C12 on C13 axial; C9 on C18 equatorial    0.40
4          F1-C2-C4-C5 -109°; C6-C7-S8-C9 -90°; C7-S8-C9-N10 -152°; C7-C19-C20-F21 -179°; S8 on C9 equatorial; S14 on C13 equatorial; C17 on C18 axial; C12 on C13 axial; C9 on C18 equatorial  0.43
5          F1-C2-C4-C5 37°; C6-C7-S8-C9 41°; C7-S8-C9-N10 176°; C7-C19-C20-F21 -174°; S8 on C9 equatorial; S14 on C13 equatorial; C17 on C18 axial; C12 on C13 axial; C9 on C18 equatorial      1.25

### FC(F)c1ccc(S[C@@H]2NCC[C@@H]3SCCC[C@H]32)c(C(F)(F)F)c1

conformer  shape                                                                        relative energy (kcal/mol)
1          F1-C2-C4-C5 61°; C6-C7-S8-C9 -23°; C7-S8-C9-N10 -61°; C7-C19-C20-F21 175°    0.00
2          F1-C2-C4-C5 143°; C6-C7-S8-C9 -31°; C7-S8-C9-N10 -58°; C7-C19-C20-F21 54°    0.11
3          F1-C2-C4-C5 33°; C6-C7-S8-C9 86°; C7-S8-C9-N10 -66°; C7-C19-C20-F21 180°     1.77
4          F1-C2-C4-C5 60°; C6-C7-S8-C9 64°; C7-S8-C9-N10 -154°; C7-C19-C20-F21 63°     1.79
5          F1-C2-C4-C5 146°; C6-C7-S8-C9 64°; C7-S8-C9-N10 -153°; C7-C19-C20-F21 -178°  2.05

### FC(F)c1ccc(S[C@@H]2NCC[C@H]3SCCC[C@H]32)c(C(F)(F)F)c1

conformer  shape                                                                                                                                                                        relative energy (kcal/mol)
1          F1-C2-C4-C5 -28°; C6-C7-S8-C9 82°; C7-S8-C9-N10 -67°; C7-C19-C20-F21 61°; S8 on C9 axial; S14 on C13 equatorial; C17 on C18 axial; C12 on C13 axial; C9 on C18 equatorial    0.00
2          F1-C2-C4-C5 -34°; C6-C7-S8-C9 -38°; C7-S8-C9-N10 -47°; C7-C19-C20-F21 -66°; S8 on C9 axial; S14 on C13 equatorial; C17 on C18 axial; C12 on C13 axial; C9 on C18 equatorial  0.40
3          F1-C2-C4-C5 -27°; C6-C7-S8-C9 49°; C7-S8-C9-N10 180°; C7-C19-C20-F21 66°; S8 on C9 axial; S14 on C13 equatorial; C17 on C18 axial; C12 on C13 axial; C9 on C18 equatorial    1.10
4          F1-C2-C4-C5 155°; C6-C7-S8-C9 49°; C7-S8-C9-N10 178°; C7-C19-C20-F21 66°; S8 on C9 axial; S14 on C13 equatorial; C17 on C18 axial; C12 on C13 axial; C9 on C18 equatorial    1.16
5          F1-C2-C4-C5 158°; C6-C7-S8-C9 -53°; C7-S8-C9-N10 -64°; C7-C19-C20-F21 -66°                                                                                                   2.08

### CC(=O)Cc1ccc(-c2ccncc2)cc1

conformer  shape                                                   relative energy (kcal/mol)
1          C1-C2-C4-C5 -77°; C2-C4-C5-C6 -62°; C7-C8-C9-C10 -36°   0.00
2          C1-C2-C4-C5 -59°; C2-C4-C5-C6 110°; C7-C8-C9-C10 -144°  0.16
3          C1-C2-C4-C5 164°; C2-C4-C5-C6 -112°; C7-C8-C9-C10 143°  0.83
4          C1-C2-C4-C5 175°; C2-C4-C5-C6 -104°; C7-C8-C9-C10 -37°  0.90